# Heats of reaction (computed, gas phase, 298.15 K, ±0.6 to 1.2 kcal/mol)

reaction	reaction enthalpy (kcal/mol)	ΔG (kcal/mol)
OCc1cccc(-c2ccccc2)n1 + chlorine, ClCl ⇌ OC(Cl)c1cccc(-c2ccccc2)n1 + hydrogen chloride, Cl	-33.5	-32.4
OCc1cccc(-c2ccccc2)n1 ⇌ O=Cc1cccc(-c2ccccc2)n1 + hydrogen, [H][H]	17.5	9.0
OCc1cccc(-c2ccccc2)n1 + chlorine, ClCl ⇌ OCc1cccc(-c2ccccc2Cl)n1 + hydrogen chloride, Cl	-27.1	-26.4
OCc1nc(C2CC2)cs1 + nitric acid, O[N+](=O)[O-] ⇌ O=[N+]([O-])c1sc(CO)nc1C1CC1 + water, O	-24.7	-23.3
OCc1nc(C2CC2)cs1 ⇌ O=Cc1nc(C2CC2)cs1 + hydrogen, [H][H]	16.5	8.1
OCc1nc(C2CC2)cs1 + chlorine, ClCl ⇌ OCc1nc(C2CC2Cl)cs1 + hydrogen chloride, Cl	-28.0	-27.5
OCc1nc(C2CC2)cs1 + hydrogen, [H][H] ⇌ CCCc1csc(CO)n1	-35.3	-27.6
O=C(Cl)CC(F)(F)F + methane, C ⇌ CCC(=O)Cl + fluoroform, FC(F)F	2.7	0.8
O=C(Cl)CC(F)(F)F + chlorine, ClCl ⇌ O=C(Cl)C(Cl)C(F)(F)F + hydrogen chloride, Cl	-19.2	-18.5
O=C(Cl)CC(F)(F)F + methane, C ⇌ CCC(F)(F)F + O=CCl	3.8	1.8
O=C(Cl)CC(F)(F)F + water, O ⇌ O=C(O)CC(F)(F)F + hydrogen chloride, Cl	-10.6	-9.8
COC(=O)c1cc2cccc(C)c2[nH]1 + nitric acid, O[N+](=O)[O-] ⇌ COC(=O)c1cc2c([N+](=O)[O-])ccc(C)c2[nH]1 + water, O	-31.1	-29.6
COC(=O)c1cc2cccc(C)c2[nH]1 + chlorine, ClCl ⇌ COC(=O)c1cc2cccc(CCl)c2[nH]1 + hydrogen chloride, Cl	-27.5	-26.7
C[Si](C)(C)c1cccc(Br)c1 + chlorine, ClCl ⇌ C[Si](C)(CCl)c1cccc(Br)c1 + hydrogen chloride, Cl	-25.5	-25.0
C[Si](C)(C)c1cccc(Br)c1 + hydrogen chloride, Cl ⇌ C[Si](C)(C)c1cccc(Cl)c1 + hydrogen bromide, Br	1.1	1.1
C[Si](C)(C)c1cccc(Br)c1 + nitric acid, O[N+](=O)[O-] ⇌ C[Si](C)(C)c1cc(Br)cc([N+](=O)[O-])c1 + water, O	-29.7	-28.2
C[Si](C)(C)c1cccc(Br)c1 + chlorine, ClCl ⇌ C[Si](C)(C)c1ccc(Cl)c(Br)c1 + hydrogen chloride, Cl	-27.5	-26.9
C#Cc1ncc(C=O)cn1 + nitric acid, O[N+](=O)[O-] ⇌ C#Cc1ncc(C=O)c([N+](=O)[O-])n1 + water, O	-22.2	-21.0
C#Cc1ncc(C=O)cn1 + hydrogen, [H][H] ⇌ C=Cc1ncc(C=O)cn1	-47.3	-38.2
C#Cc1ncc(C=O)cn1 + chlorine, ClCl ⇌ C#Cc1ncc(C=O)c(Cl)n1 + hydrogen chloride, Cl	-29.2	-28.8
C#Cc1ncc(C=O)cn1 + methanol, CO ⇌ C#Cc1ncc(C(O)OC)cn1	-10.3	2.3
C[Si](C)(C)C1CCCC2CCCCCC21CN + chlorine, ClCl ⇌ C[Si](C)(C)C1CCCC2CCCCCC21C(N)Cl + hydrogen chloride, Cl	-34.0	-33.2
C[Si](C)(C)C1CCCC2CCCCCC21CN + chlorine, ClCl ⇌ C[Si](C)(C)C1(Cl)CCCC2CCCCCC21CN + hydrogen chloride, Cl	-29.2	-28.0
C[Si](C)(C)C1CCCC2CCCCCC21CN + methane, C ⇌ CC12CCCCCC1CCCC2[Si](C)(C)C + methylamine, CN	4.8	2.4
O=S(=O)(c1nnn[nH]1)N(COC1CCCCN1)c1nnn[nH]1 + chlorine, ClCl ⇌ O=S(=O)(c1nnn[nH]1)N(COC1NCCCC1Cl)c1nnn[nH]1 + hydrogen chloride, Cl	-29.9	-28.4
O=S(=O)(c1nnn[nH]1)N(COC1CCCCN1)c1nnn[nH]1 + chlorine, ClCl ⇌ O=S(=O)(c1nnn[nH]1)N(COC1CCC(Cl)CN1)c1nnn[nH]1 + hydrogen chloride, Cl	-29.1	-28.1
Nc1cccc2ccc(Cl)cc12 + chlorine, ClCl ⇌ Nc1ccc(Cl)c2ccc(Cl)cc12 + hydrogen chloride, Cl	-28.8	-28.3
Nc1cccc2ccc(Cl)cc12 + nitric acid, O[N+](=O)[O-] ⇌ Nc1ccc([N+](=O)[O-])c2ccc(Cl)cc12 + water, O	-27.9	-26.4
Nc1cccc2ccc(Cl)cc12 + chlorine, ClCl ⇌ Nc1cccc2ccc(Cl)c(Cl)c12 + hydrogen chloride, Cl	-22.1	-21.5
Nc1cccc2ccc(Cl)cc12 + nitric acid, O[N+](=O)[O-] ⇌ Nc1cccc2ccc(Cl)c([N+](=O)[O-])c12 + water, O	-20.9	-19.2
C=CCOC=CC1CO1 + chlorine, ClCl ⇌ C=CCOC=CC1OC1Cl + hydrogen chloride, Cl	-30.7	-30.2
C=CCOC=CC1CO1 + water, O ⇌ C=CCOC=CC(O)CO	-23.0	-12.6
C=CCOC=CC1CO1 + hydrogen bromide, Br ⇌ C=CCOC(Br)CC1CO1	-18.3	-7.7
C=CCOC=CC1CO1 + hydrogen, [H][H] ⇌ C=CCOCCC1CO1	-26.5	-18.1
CCc1ccc2nc(C)[nH]c2c1 + nitric acid, O[N+](=O)[O-] ⇌ CCc1cc([N+](=O)[O-])c2nc(C)[nH]c2c1 + water, O	-26.7	-25.4
CCc1ccc2nc(C)[nH]c2c1 + chlorine, ClCl ⇌ Cc1nc2ccc(C(C)Cl)cc2[nH]1 + hydrogen chloride, Cl	-30.6	-29.8
CCc1ccc2nc(C)[nH]c2c1 + chlorine, ClCl ⇌ CCc1cc(Cl)c2nc(C)[nH]c2c1 + hydrogen chloride, Cl	-28.7	-28.2
CCc1ccc2nc(C)[nH]c2c1 + chlorine, ClCl ⇌ CCc1ccc2nc(C)[nH]c2c1Cl + hydrogen chloride, Cl	-30.8	-30.1
CCC(NC(=O)c1ccccc1)[N+](=O)[O-] + chlorine, ClCl ⇌ O=C(NC(CCCl)[N+](=O)[O-])c1ccccc1 + hydrogen chloride, Cl	-27.0	-26.1
CCC(NC(=O)c1ccccc1)[N+](=O)[O-] + water, O ⇌ CCC(N)[N+](=O)[O-] + benzoic acid, O=C(O)c1ccccc1	1.5	-0.2
CCC(NC(=O)c1ccccc1)[N+](=O)[O-] + methane, C ⇌ ethane, CC + CC(NC(=O)c1ccccc1)[N+](=O)[O-]	2.8	1.9
CCC(NC(=O)c1ccccc1)[N+](=O)[O-] + chlorine, ClCl ⇌ CCC(Cl)(NC(=O)c1ccccc1)[N+](=O)[O-] + hydrogen chloride, Cl	-24.2	-22.9